# Proton affinities of CCOC1CCCCC1C(=O)O (calculated, gas phase, 298.15 K, ±0.5 kcal/mol)

ion formed	atom	proton affinity (kcal/mol)
CC[OH+]C1CCCCC1C(=O)O	O	214.4